Calculated dissociation curves (isolated molecules, molecules kept rigid in the shapes that they have in contact, zero with the same shapes far apart, ±0.004 eV)

C=CCOC=N and S (hydrogen sulfide), N···S:

distance (Å): interaction energy (eV)
- 3.15: -0.090
- 3.35: -0.168
- 3.55: -0.186
- 3.75: -0.176
- 3.95: -0.154
- 4.25: -0.118
- 4.55: -0.087
- 5.05: -0.052
- 5.55: -0.031
- 6.55: -0.013
- 7.55: -0.006
- 9.55: -0.002

SC(Cl)Cl and c1ccccc1 (benzene), S···C:

- 3.12: -0.125
- 3.32: -0.228
- 3.52: -0.252
- 3.72: -0.239
- 3.92: -0.211
- 4.22: -0.164
- 4.52: -0.123
- 5.02: -0.075
- 5.52: -0.046
- 6.52: -0.020
- 7.52: -0.010
- 9.52: -0.003

CC(=O)[O-] (acetate) and N#N (nitrogen), O···N:

- 2.84: -0.085
- 3.04: -0.123
- 3.24: -0.132
- 3.44: -0.126
- 3.64: -0.115
- 3.94: -0.095
- 4.24: -0.077
- 4.74: -0.053
- 5.24: -0.037
- 6.24: -0.019
- 7.24: -0.011
- 9.24: -0.006

C[C@@H]1C=C1F and Cc1ccccc1 (toluene), C···C:

- 3.23: -0.083
- 3.43: -0.144
- 3.63: -0.158
- 3.83: -0.150
- 4.03: -0.132
- 4.33: -0.103
- 4.63: -0.078
- 5.13: -0.048
- 5.63: -0.030
- 6.63: -0.013
- 7.63: -0.007
- 9.63: -0.002